**Computed geometry and vibrations (isolated molecules, Å, at the energy minimum)**

**OCCc1cccc(/C=N/c2ncco2)c1, C12H12N2O2**

Vibrational wavenumbers, cm⁻¹: 21, 26, 66, 72, 89, 118, 152, 192, 246, 268, 310, 332, 358, 375, 433, 471, 528, 540, 605, 621, 624, 710, 742, 744, 765, 807, 820, 874, 876, 922, 932, 938, 945, 976, 993, 999, 1016, 1020, 1059, 1091, 1116, 1117, 1151, 1174, 1181, 1184, 1198, 1230, 1261, 1290, 1321, 1346, 1368, 1374, 1390, 1421, 1432, 1480, 1486, 1514, 1519, 1536, 1579, 1630, 1648, 1668, 3017, 3047, 3084, 3101, 3111, 3177, 3182, 3186, 3204, 3273, 3308, 3819
Zero-point energy: 6.063 eV
Entropy at 298.15 K (vibrations below 60 cm^-1 counted as 60): 501.3 J/(mol K)
Rotational constants (GHz): 1.182, 0.218, 0.192

28
OCCc1cccc(/C=N/c2ncco2)c1 C12H12N2O2
C 2.0308 -0.4226 1.0402
C 0.1940 -0.6874 -0.5060
C -0.3075 -2.8933 -1.5980
H 1.2296 2.0951 1.2502
N 0.0290 4.2314 1.0019
C -1.7566 5.2148 0.0991
H -0.3640 6.3168 1.3836
C 0.9357 0.1166 0.3632
H 1.9036 -3.5823 -0.1714
C 1.6319 -2.5458 -0.0188
H -0.6486 -0.2477 -1.0239
H -2.5609 5.8286 -0.2568
C 0.5903 1.5185 0.5798
O -1.2135 -4.2203 0.2444
H 2.6057 0.2025 1.7107
C -0.6800 5.4155 0.8912
H 3.2243 -2.1743 1.3705
N -0.4246 2.0558 0.0086
C 2.3766 -1.7540 0.8487
H -0.6305 -2.3292 -2.4749
H 0.2737 -3.7488 -1.9426
O -1.7478 3.9116 -0.3021
C -1.5442 -3.4043 -0.8649
H -2.1624 -2.5571 -0.5527
C -0.6470 3.3885 0.2810
H -0.7333 -3.6787 0.8756
C 0.5337 -2.0205 -0.7083
H -2.1380 -4.0296 -1.5282

**OCCc1cccc(/C=N\c2ncco2)c1, C12H12N2O2**

Vibrational wavenumbers, cm⁻¹: 22, 35, 58, 92, 116, 153, 175, 235, 242, 279, 322, 353, 437, 463, 477, 518, 524, 569, 589, 622, 663, 693, 716, 742, 761, 793, 798, 868, 877, 920, 927, 929, 932, 968, 978, 996, 998, 1019, 1060, 1103, 1117, 1117, 1144, 1171, 1180, 1188, 1211, 1247, 1254, 1269, 1313, 1351, 1377, 1385, 1406, 1430, 1438, 1473, 1490, 1517, 1521, 1544, 1576, 1631, 1658, 1694, 3010, 3030, 3086, 3098, 3110, 3176, 3182, 3204, 3211, 3273, 3310, 3726
Zero-point energy: 6.084 eV
Entropy at 298.15 K (vibrations below 60 cm^-1 counted as 60): 485.4 J/(mol K)
Rotational constants (GHz): 0.790, 0.461, 0.316

28
OCCc1cccc(/C=N\c2ncco2)c1 C12H12N2O2
C -1.0201 1.3688 0.7865
H -1.5024 2.4472 2.5812
C 1.3375 1.1815 0.2542
C 0.6197 2.3600 2.2478
C 2.1256 -0.8349 -1.0398
H -3.1389 1.7463 0.9864
H 3.3615 0.6012 -0.0306
C -2.3026 -1.0471 -0.5262
C -1.1681 -2.8009 -0.9240
H -0.2437 0.4350 -0.9748
C 2.4319 0.5965 -0.6002
H 1.3209 -0.8420 -1.7819
N -1.2648 -1.6972 -0.0857
H 0.8657 2.9123 3.1434
H 2.5939 1.2087 -1.4921
C -2.1594 -2.7470 -1.8377
C -2.4339 1.0366 0.5577
O -2.9069 -1.6336 -1.5852
O 1.8090 -1.6842 0.0437
C 0.0045 0.9629 -0.0670
H 2.6673 2.0409 1.7000
H -2.4594 -3.3561 -2.6678
C 1.6327 1.8793 1.4274
H 0.9016 -1.4987 0.3175
H 3.0075 -1.2571 -1.5189
C -0.7084 2.1046 1.9306
N -2.9840 0.0459 -0.0385
H -0.3864 -3.5291 -0.8060

**CO[C@@H]1CCN(N)C1, C5H12N2O**

Vibrational wavenumbers, cm⁻¹: 49, 128, 177, 208, 282, 295, 357, 409, 434, 470, 591, 666, 783, 880, 916, 955, 982, 1000, 1031, 1099, 1109, 1160, 1162, 1187, 1197, 1211, 1235, 1250, 1269, 1320, 1323, 1351, 1359, 1386, 1413, 1480, 1482, 1501, 1503, 1518, 1524, 1667, 2946, 2951, 2999, 3020, 3056, 3073, 3102, 3122, 3129, 3141, 3378, 3558
Zero-point energy: 4.885 eV
Entropy at 298.15 K (vibrations below 60 cm^-1 counted as 60): 373.5 J/(mol K)
Rotational constants (GHz): 5.097, 1.228, 1.079

20
CO[C@@H]1CCN(N)C1 C5H12N2O
H -0.0918 -2.3014 -2.7726
H 0.1175 2.1080 2.2458
H -1.1207 -1.6427 0.5696
H 1.8094 1.8379 2.7057
C -1.4016 -0.9016 -0.1947
H -1.3253 0.6286 1.3642
N -0.4665 -2.3298 -1.8340
O 1.2005 0.7123 1.1463
C -1.1235 0.5096 0.3016
H 0.1813 -2.8774 -1.2655
N -0.5182 -0.9968 -1.3500
C 0.3779 0.7207 -0.0051
H 1.2453 -1.2208 -0.1962
C 0.7572 -0.4872 -0.8571
H 1.4245 2.7681 1.2401
H 1.4303 -0.2529 -1.6795
H -1.7276 1.2282 -0.2493
H 0.5364 1.6594 -0.5443
C 1.1257 1.9217 1.8661
H -2.4308 -1.0838 -0.4911

**COc1coc(O[C@@H]2CCSC[C@H]2B(O)O)n1, C9H14BNO5S**

Vibrational wavenumbers, cm⁻¹: 22, 34, 45, 51, 94, 105, 136, 154, 200, 209, 219, 257, 284, 321, 335, 376, 388, 413, 436, 461, 480, 511, 536, 600, 614, 630, 676, 681, 683, 698, 725, 758, 786, 801, 844, 898, 941, 960, 983, 1006, 1013, 1029, 1033, 1042, 1062, 1111, 1130, 1139, 1148, 1188, 1195, 1212, 1217, 1243, 1266, 1283, 1308, 1338, 1367, 1378, 1390, 1393, 1408, 1421, 1447, 1472, 1480, 1481, 1486, 1501, 1516, 1641, 1674, 3006, 3022, 3046, 3050, 3062, 3088, 3091, 3106, 3109, 3121, 3169, 3324, 3849, 3897
Zero-point energy: 6.652 eV
Entropy at 298.15 K (vibrations below 60 cm^-1 counted as 60): 544.2 J/(mol K)
Rotational constants (GHz): 0.753, 0.235, 0.204

31
COc1coc(O[C@@H]2CCSC[C@H]2B(O)O)n1 C9H14BNO5S
H 0.3705 -2.8749 5.2740
H -1.4446 -0.6870 -2.8717
O -2.6378 2.1572 -0.3249
H -0.2493 0.8551 -4.4257
C -0.2017 1.4577 -0.4373
C 1.0462 1.9456 -1.1706
H 0.6278 -3.9934 3.9131
H 0.0819 1.2095 0.5937
H 1.4579 2.8463 -0.7129
H -3.2366 2.8927 -0.1760
C -0.7397 0.1691 -1.0521
O 0.2719 -0.8801 -0.9937
H 1.8340 1.1920 -1.1465
C 0.7718 -2.9726 4.2720
B -1.3365 2.5570 -0.2989
H -1.5997 -0.1732 -0.4802
O 0.0595 -2.0538 3.4602
H 1.8371 -2.7345 4.2743
C 0.0656 0.7474 -3.3894
H 0.8823 0.0266 -3.3573
O -1.0898 3.8808 -0.0779
S 0.6971 2.3684 -2.8947
N -0.1518 -1.1824 1.3054
C -1.0971 0.2868 -2.5226
C 1.4177 -2.7764 1.5527
H -1.9255 0.9900 -2.6074
H -0.1652 4.1211 -0.1255
C 0.4645 -2.0540 2.1857
H 2.1181 -3.5401 1.8202
O 1.4134 -2.3562 0.2242
C 0.4578 -1.4249 0.1897

**O=C(/C=C\CC(F)(F)F)CC(F)(F)F, C7H6F6O**

Vibrational wavenumbers, cm⁻¹: 10, 24, 44, 72, 90, 118, 147, 182, 249, 321, 345, 364, 387, 406, 462, 534, 538, 542, 562, 586, 652, 672, 726, 800, 842, 873, 894, 927, 959, 1008, 1061, 1076, 1129, 1188, 1194, 1214, 1265, 1288, 1290, 1301, 1314, 1372, 1394, 1441, 1467, 1470, 1670, 1747, 3082, 3083, 3126, 3158, 3173, 3203
Zero-point energy: 3.536 eV
Entropy at 298.15 K (vibrations below 60 cm^-1 counted as 60): 490.1 J/(mol K)
Rotational constants (GHz): 1.789, 0.237, 0.232

20
O=C(/C=C\CC(F)(F)F)CC(F)(F)F C7H6F6O
C 0.7741 0.3382 -0.0227
F -1.4488 1.7495 2.5032
H -0.9838 -1.8862 -0.3609
C 0.3901 -3.1817 -1.3125
H -0.5057 -1.3812 -1.9587
H 0.2883 3.0668 0.0852
C -0.5521 2.4790 0.4526
C 0.9365 -0.9272 -0.4338
F 1.4149 -3.1611 -2.1772
C -0.5001 2.5146 1.9593
C -0.1268 -1.7995 -1.0273
F 0.6771 2.0840 2.4334
O -1.5022 0.5895 -0.6200
C -0.5075 1.0648 -0.1091
F -0.5608 -3.9555 -1.8398
H 1.6167 0.8632 0.4041
H 1.9209 -1.3655 -0.3261
F -0.6759 3.7589 2.4111
H -1.4863 2.9376 0.1412
F 0.8313 -3.7882 -0.2019

**NC/C=C/c1cccc(Br)c1, C9H10BrN**

Vibrational wavenumbers, cm⁻¹: 19, 75, 95, 121, 167, 202, 265, 286, 306, 349, 375, 440, 494, 564, 626, 691, 693, 788, 824, 859, 871, 904, 917, 943, 989, 997, 1012, 1056, 1095, 1119, 1147, 1171, 1189, 1228, 1279, 1308, 1323, 1340, 1356, 1419, 1452, 1511, 1516, 1611, 1641, 1657, 1709, 2993, 3058, 3140, 3165, 3189, 3194, 3205, 3217, 3504, 3593
Zero-point energy: 4.603 eV
Entropy at 298.15 K (vibrations below 60 cm^-1 counted as 60): 441.4 J/(mol K)
Rotational constants (GHz): 2.157, 0.269, 0.242

21
NC/C=C/c1cccc(Br)c1 C9H10BrN
H 3.5807 -1.5349 -0.2520
H -2.2272 -1.2626 -0.7729
C -1.4058 2.5006 -0.6284
H 1.6609 0.4006 1.1351
H 2.3599 -1.6922 2.3924
C -0.7484 0.2055 -0.2333
C 0.2033 -0.8183 0.2162
H -3.3771 2.8033 -1.4559
H 1.8379 -2.6649 1.0185
Br -4.5823 0.1351 -1.8197
H 4.2594 -2.1375 1.0982
C 1.3430 -0.6040 0.8816
C -2.9148 0.7294 -1.1566
N 3.6015 -1.4506 0.7558
C -0.4682 1.5762 -0.1954
H -0.0743 -1.8425 -0.0128
C 2.2677 -1.6985 1.3044
H 0.4911 1.9206 0.1629
C -1.9875 -0.2094 -0.7275
C -2.6445 2.0880 -1.1142
H -1.1749 3.5560 -0.5963